Electron affinities of radicals (computed, gas phase, 298.15 K, from a machine-learned potential, ±0.6 kcal/mol):

radical: anion | electron affinity (kcal/mol)
C1CC2CCC2[N]1: C1CC2CCC2[N-]1 | 18.1
CC(=O)c1cccc(C(=O)O[CH]C#N)c1: CC(=O)c1cccc(C(=O)O[CH-]C#N)c1 | 47.4
[CH2]C(=O)c1cccc(C(=O)OCC#N)c1: [CH2-]C(=O)c1cccc(C(=O)OCC#N)c1 | 56.0
[CH2]S(=O)(=O)CC(Br)CC=O: [CH2-]S(=O)(=O)CC(Br)CC=O | 64.9